Geometry of CSc1cc(C(=O)O)on1, C5H5NO3S (calculated, isolated molecules, Å, at the energy minimum)

15
C5H5NO3S
C -1.764 -2.421 1.523
S -1.588 -2.013 -0.221
C -0.512 -0.656 -0.097
C -0.018 0.110 -1.190
C 0.763 1.035 -0.584
C 1.556 2.125 -1.182
O 1.604 2.321 -2.368
O 2.201 2.855 -0.265
O 0.763 0.872 0.748
N -0.056 -0.214 1.053
H -2.197 -1.586 2.065
H -0.800 -2.679 1.951
H -2.431 -3.278 1.560
H -0.207 -0.004 -2.241
H 2.686 3.535 -0.750

Rotational constants (GHz): 3.852, 0.567, 0.496